Calculated positions (Å) and forces (eV/Å, ±0.009), one bond to hydrogen stretched or pressed. Atoms in the order of the SMILES, hydrogens last

| molecule | bond | relaxed length (Å) | length (Å) | force on H, away from its neighbour (eV/Å) | energy above the relaxed shape (eV) |
| --- | --- | --- | --- | --- | --- |
| CN(C)C(=S)Cc1cccs1 | C3–H17 | 1.091 | 1.308 | -3.880 | 0.520 |
| FC(F)CCCS | C6–H13 | 1.087 | 0.957 | 6.411 | 0.367 |
| CO\C=C/C=C/C=C\[C@H]1CO1 | C5–H17 | 1.084 | 0.953 | 6.629 | 0.380 |

CN(C)C(=S)Cc1cccs1:

atom x y z Fx Fy Fz
C1 0.967 -0.339 -1.561 -0.015 -0.046 -0.026
N2 -0.203 0.523 -1.593 -0.247 -0.109 -0.237
C3 -1.131 0.286 -2.687 -2.649 -1.385 1.336
C4 -0.550 1.368 -0.613 -0.069 0.103 0.083
S5 -1.979 2.212 -0.620 0.042 -0.020 0.009
C6 0.400 1.515 0.559 -0.013 -0.008 0.009
C7 0.402 0.286 1.427 -0.019 0.002 -0.006
C8 -0.641 -0.553 1.703 0.028 0.011 -0.018
C9 -0.279 -1.612 2.583 -0.006 -0.003 0.008
C10 1.031 -1.557 2.958 0.002 -0.017 0.010
S11 1.828 -0.219 2.243 0.011 0.007 0.001
H12 1.433 -0.340 -2.545 0.006 0.003 0.010
H13 1.692 0.005 -0.835 0.002 0.010 0.004
H14 0.682 -1.360 -1.303 -0.008 -0.006 0.009
H15 -0.658 -0.383 -3.400 -0.122 -0.089 0.072
H16 -1.392 1.226 -3.166 -0.212 -0.057 0.099
H17 -2.237 -0.249 -2.238 3.267 1.598 -1.351
H18 0.064 2.378 1.128 0.001 -0.002 -0.005
H19 1.411 1.731 0.208 0.015 0.003 -0.004
H20 -1.629 -0.408 1.291 -0.013 0.001 0.000
H21 -0.962 -2.375 2.922 0.002 -0.003 0.001
H22 1.568 -2.222 3.613 -0.004 0.004 -0.004

FC(F)CCCS:

atom x y z Fx Fy Fz
F1 1.397 -1.125 1.879 -0.006 0.008 -0.003
C2 0.993 0.176 1.843 0.019 0.000 0.005
F3 -0.032 0.290 2.735 0.003 -0.002 -0.009
C4 0.536 0.548 0.461 -0.026 -0.038 0.024
C5 -0.607 -0.322 -0.039 0.070 0.079 0.032
C6 -1.086 0.078 -1.427 4.987 3.294 1.643
S7 0.159 -0.101 -2.736 0.037 -0.003 -0.031
H8 1.816 0.786 2.210 -0.003 -0.001 0.004
H9 0.234 1.597 0.487 0.002 0.001 0.000
H10 1.393 0.471 -0.207 0.004 0.006 -0.004
H11 -1.450 -0.247 0.651 -0.001 0.002 -0.009
H12 -0.296 -1.367 -0.049 0.006 -0.010 0.000
H13 -1.865 -0.421 -1.673 -5.174 -3.389 -1.690
H14 -1.357 1.134 -1.450 0.089 0.041 0.031
H15 0.272 -1.432 -2.652 -0.004 0.009 0.003

CO\C=C/C=C/C=C\[C@H]1CO1:

atom x y z Fx Fy Fz
C1 4.113 -2.968 -0.439 -0.012 -0.008 -0.012
O2 2.887 -2.269 -0.294 -0.005 -0.029 -0.014
C3 3.017 -1.030 0.237 -0.017 0.052 0.024
C4 1.967 -0.206 0.381 0.015 0.104 0.038
C5 0.621 -0.537 -0.021 0.906 5.716 2.672
C6 -0.432 0.292 0.139 0.042 0.128 0.072
C7 -1.773 -0.068 -0.271 0.033 -0.027 -0.016
C8 -2.879 0.688 -0.156 -0.007 -0.023 -0.010
C9 -2.942 2.041 0.415 -0.009 0.022 0.006
C10 -3.950 2.999 -0.053 -0.009 -0.022 -0.001
O11 -4.121 2.327 1.192 -0.002 0.006 -0.016
H12 4.766 -2.464 -1.153 -0.010 -0.004 0.012
H13 3.865 -3.957 -0.810 0.007 0.010 -0.004
H14 4.622 -3.060 0.521 0.003 0.001 0.003
H15 4.015 -0.746 0.550 0.007 -0.002 -0.001
H16 2.156 0.760 0.827 0.026 -0.006 0.006
H17 0.484 -1.391 -0.421 -0.961 -5.939 -2.783
H18 -0.267 1.260 0.595 -0.022 0.003 -0.006
H19 -1.879 -1.050 -0.719 -0.009 0.005 0.008
H20 -3.828 0.292 -0.498 0.009 0.009 0.008
H21 -2.038 2.449 0.848 0.001 -0.008 -0.005
H22 -4.635 2.695 -0.836 0.011 0.004 0.017
H23 -3.749 4.060 0.020 0.004 0.007 0.000